Enthalpies of homolysis (calculated, gas phase, 298.15 K, from a machine-learned potential, ±1.9 kJ/mol):

C=COCS:

bond,radicals formed,enthalpy of homolysis (kJ/mol)
C-O,[CH]=C + [O]CS,415
C-O,C=C[O] + [CH2]S,245
C-S,[CH2]OC=C + [SH],303
C-H,[CH]=COCS + [H],469
C-H,C=[C]OCS + [H],455
C-H,C=CO[CH]S + [H],395
S-H,C=COC[S] + [H],363

C=COCS(C)(=O)=O:

bond,radicals formed,enthalpy of homolysis (kJ/mol)
C-O,[CH]=C + CS(=O)(=O)C[O],422
C-O,C=C[O] + [CH2]S(C)(=O)=O,269
C-S,[CH2]OC=C + C[S](=O)=O,277
C-S,C=COC[S](=O)=O + [CH3],297
C-H,[CH]=COCS(C)(=O)=O + [H],475
C-H,C=[C]OCS(C)(=O)=O + [H],464
C-H,C=CO[CH]S(C)(=O)=O + [H],406
C-H,[CH2]S(=O)(=O)COC=C + [H],439

C=COC[N+](=O)[O-]:

bond,radicals formed,enthalpy of homolysis (kJ/mol)
C-O,[CH]=C + [O]C[N+](=O)[O-],418
C-O,C=C[O] + [CH2][N+](=O)[O-],268
C-H,[CH]=COC[N+](=O)[O-] + [H],472
C-H,C=[C]OC[N+](=O)[O-] + [H],464
C-H,C=CO[CH][N+](=O)[O-] + [H],399
C-N,[CH2]OC=C + O=[N+][O-],242

C=COC[SiH3]:

bond,radicals formed,enthalpy of homolysis (kJ/mol)
C-O,[CH]=C + [O]C[SiH3],392
C-O,C=C[O] + [CH2][SiH3],247
C-Si,[CH2]OC=C + [SiH3],338
C-H,[CH]=COC[SiH3] + [H],478
C-H,C=[C]OC[SiH3] + [H],463
C-H,C=CO[CH][SiH3] + [H],387
Si-H,C=COC[SiH2] + [H],388

C=COC[Si](C)(C)C:

bond,radicals formed,enthalpy of homolysis (kJ/mol)
C-O,[CH]=C + C[Si](C)(C)C[O],384
C-O,C=C[O] + [CH2][Si](C)(C)C,252
C-Si,[CH2]OC=C + C[Si](C)C,361
C-Si,C=COC[Si](C)C + [CH3],390
C-H,[CH]=COC[Si](C)(C)C + [H],473
C-H,C=[C]OC[Si](C)(C)C + [H],459
C-H,C=CO[CH][Si](C)(C)C + [H],389
C-H,[CH2][Si](C)(C)COC=C + [H],423

C=COCc1ccc(C#N)cc1:

bond,radicals formed,enthalpy of homolysis (kJ/mol)
C-O,[CH]=C + N#Cc1ccc(C[O])cc1,421
C-O,C=C[O] + [CH2]c1ccc(C#N)cc1,216
C-C,[CH2]OC=C + N#Cc1cc[c]cc1,423
C-C,C=COCc1cc[c]cc1 + [C]#N,560
C-H,[CH]=COCc1ccc(C#N)cc1 + [H],472
C-H,C=[C]OCc1ccc(C#N)cc1 + [H],461
C-H,C=CO[CH]c1ccc(C#N)cc1 + [H],351
C-H,C=COCc1[c]cc(C#N)cc1 + [H],474
C-H,C=COCc1c[c]c(C#N)cc1 + [H],479

C=COCc1ccc(C(F)(F)F)cc1:

bond,radicals formed,enthalpy of homolysis (kJ/mol)
C-O,[CH]=C + [O]Cc1ccc(C(F)(F)F)cc1,421
C-O,C=C[O] + [CH2]c1ccc(C(F)(F)F)cc1,219
C-C,[CH2]OC=C + FC(F)(F)c1cc[c]cc1,422
C-C,C=COCc1cc[c]cc1 + F[C](F)F,463
C-F,C=COCc1ccc([C](F)F)cc1 + [F],499
C-H,[CH]=COCc1ccc(C(F)(F)F)cc1 + [H],472
C-H,C=[C]OCc1ccc(C(F)(F)F)cc1 + [H],461
C-H,C=CO[CH]c1ccc(C(F)(F)F)cc1 + [H],354
C-H,C=COCc1[c]cc(C(F)(F)F)cc1 + [H],474
C-H,C=COCc1c[c]c(C(F)(F)F)cc1 + [H],477

C=COCc1ccc(F)cc1:

bond,radicals formed,enthalpy of homolysis (kJ/mol)
C-O,[CH]=C + [O]Cc1ccc(F)cc1,421
C-O,C=C[O] + [CH2]c1ccc(F)cc1,221
C-C,[CH2]OC=C + Fc1cc[c]cc1,424
C-F,C=COCc1cc[c]cc1 + [F],530
C-H,[CH]=COCc1ccc(F)cc1 + [H],472
C-H,C=[C]OCc1ccc(F)cc1 + [H],460
C-H,C=CO[CH]c1ccc(F)cc1 + [H],358
C-H,C=COCc1[c]cc(F)cc1 + [H],474
C-H,C=COCc1c[c]c(F)cc1 + [H],482